Enthalpies of isomers (calculated, gas phase, 298.15 K)

C2H7BO (±0.9 kJ/mol)

{"isomer": "CBOC", "enthalpy_above_the_lowest_of_these_kj_per_mol": 0}
{"isomer": "BCCO", "enthalpy_above_the_lowest_of_these_kj_per_mol": 186}
{"isomer": "BCOC", "enthalpy_above_the_lowest_of_these_kj_per_mol": 235}

C13H15NO3S (±1.2 kJ/mol)

{"isomer": "C=C[C@H](COC)S/C=C/c1ccc([N+](=O)[O-])cc1", "enthalpy_above_the_lowest_of_these_kj_per_mol": 0}
{"isomer": "C=C[C@H](COC)S/C=C\\c1ccc([N+](=O)[O-])cc1", "enthalpy_above_the_lowest_of_these_kj_per_mol": 1}

C7H7N5S (±2 kJ/mol)

{"isomer": "Cc1csc(/N=C/n2cncn2)n1", "enthalpy_above_the_lowest_of_these_kj_per_mol": 0}
{"isomer": "Cn1cnc(Sc2cnccn2)n1", "enthalpy_above_the_lowest_of_these_kj_per_mol": 30}